Calculated positions (Å), relaxed positions (Å), forces (kcal/mol/Å, ±0.2) and work on the way back, half of force times distance (kcal/mol), distorted molecules. Atoms in the order of the SMILES, hydrogens last

CC(=O)c1ccc(OC(F)(F)F)[nH]1

C1: at (3.181, -1.216, 0.729); relaxed (3.177, -1.200, 0.719); force (19.0, 26.8, -24.1); work (0.3)
C2: at (2.342, 0.053, 0.606); relaxed (2.343, 0.045, 0.589); force (10.4, -9.6, -0.4); work (0.0)
O3: at (2.784, 1.178, 0.761); relaxed (2.800, 1.161, 0.778); force (8.3, 1.3, 4.0); work (0.1)
C4: at (0.963, -0.114, 0.256); relaxed (0.941, -0.113, 0.229); force (-44.0, 7.5, -13.7); work (0.7)
C5: at (0.168, -1.207, -0.055); relaxed (0.146, -1.206, -0.051); force (-35.6, 31.4, -3.1); work (0.4)
C6: at (-1.182, -0.762, -0.365); relaxed (-1.161, -0.738, -0.341); force (71.5, 72.2, 26.0); work (1.9)
C7: at (-1.127, 0.677, -0.222); relaxed (-1.094, 0.632, -0.224); force (68.0, -107.2, 5.4); work (3.5)
O8: at (-2.001, 1.634, -0.369); relaxed (-2.005, 1.641, -0.377); force (-46.9, 38.4, -10.6); work (0.3)
C9: at (-3.270, 1.277, -0.728); relaxed (-3.264, 1.300, -0.741); force (0.5, 21.6, -46.8); work (0.6)
F10: at (-3.963, 2.400, -0.858); relaxed (-3.953, 2.417, -0.844); force (7.5, -3.0, 1.8); work (0.0)
F11: at (-3.317, 0.633, -1.923); relaxed (-3.295, 0.666, -1.908); force (9.6, 11.4, 16.6); work (0.4)
F12: at (-3.857, 0.521, 0.123); relaxed (-3.850, 0.515, 0.157); force (-11.8, -23.0, 32.0); work (0.6)
N13: at (0.150, 1.021, 0.120); relaxed (0.153, 1.010, 0.115); force (-19.7, -28.4, -3.7); work (0.1)
H14: at (2.902, -1.780, 1.579); relaxed (2.848, -1.773, 1.586); force (-10.5, -14.1, 18.9); work (0.3)
H15: at (3.062, -1.827, -0.180); relaxed (3.066, -1.832, -0.160); force (1.8, 4.1, 9.2); work (0.1)
H16: at (4.237, -0.912, 0.851); relaxed (4.217, -0.916, 0.846); force (-12.5, -4.4, -4.1); work (0.1)
H17: at (0.466, -2.216, -0.041); relaxed (0.465, -2.233, -0.048); force (8.1, -20.3, -0.3); work (0.2)
H18: at (-1.998, -1.339, -0.611); relaxed (-2.024, -1.320, -0.601); force (-34.1, -23.1, -11.0); work (0.2)
H19: at (0.450, 1.947, 0.286); relaxed (0.488, 1.945, 0.273); force (10.4, 18.2, 4.0); work (0.2)

Sum of the work: 10.0 kcal/mol. Energy above the relaxed shape: 10.0 kcal/mol

COC(=O)Cc1cccc(-c2ccco2)c1

C1: at (0.069, 0.340, 4.465); relaxed (0.120, 0.413, 4.467); force (66.9, 84.1, 28.9); work (4.8)
O2: at (-0.783, -0.219, 3.549); relaxed (-0.767, -0.204, 3.526); force (32.1, -26.5, 21.7); work (-0.2)
C3: at (-1.137, 0.625, 2.651); relaxed (-1.232, 0.622, 2.578); force (-85.3, 93.9, -83.5); work (7.0)
O4: at (-1.010, 1.909, 2.569); relaxed (-0.969, 1.797, 2.526); force (6.9, -129.7, 17.6); work (7.0)
C5: at (-2.076, -0.193, 1.653); relaxed (-2.073, -0.121, 1.569); force (-13.1, 28.7, -35.3); work (2.5)
C6: at (-1.286, -0.783, 0.507); relaxed (-1.179, -0.723, 0.510); force (49.9, 159.0, -34.2); work (7.4)
C7: at (-0.847, -2.030, 0.514); relaxed (-0.909, -2.090, 0.496); force (-78.2, -47.1, 70.4); work (3.2)
C8: at (-0.099, -2.458, -0.464); relaxed (-0.062, -2.621, -0.470); force (58.4, -202.2, -44.1); work (17.7)
C9: at (0.394, -1.768, -1.472); relaxed (0.527, -1.798, -1.420); force (102.8, -33.2, -95.7); work (4.8)
C10: at (0.269, -0.442, -1.528); relaxed (0.269, -0.425, -1.412); force (-103.2, 104.7, 100.4); work (6.7)
C11: at (0.832, 0.424, -2.469); relaxed (0.877, 0.455, -2.399); force (35.9, 40.3, -15.3); work (0.9)
C12: at (0.920, 1.843, -2.664); relaxed (0.858, 1.806, -2.583); force (-120.0, -47.9, 152.3); work (10.8)
C13: at (1.689, 2.096, -3.705); relaxed (1.657, 2.069, -3.739); force (69.1, -64.4, -80.3); work (1.1)
C14: at (2.148, 0.837, -4.164); relaxed (2.102, 0.863, -4.168); force (-21.6, -13.6, 42.8); work (0.2)
O15: at (1.644, -0.252, -3.292); relaxed (1.640, -0.131, -3.367); force (25.6, 90.6, -78.8); work (8.4)
C16: at (-0.630, 0.191, -0.484); relaxed (-0.588, 0.101, -0.442); force (31.9, -256.5, 0.7); work (12.2)
H17: at (-0.419, 1.144, 5.003); relaxed (-0.398, 1.196, 5.014); force (-7.5, 4.0, -0.6); work (0.0)
H18: at (1.011, 0.845, 4.059); relaxed (0.974, 0.844, 3.951); force (-34.9, -13.4, -10.3); work (1.2)
H19: at (0.535, -0.228, 5.210); relaxed (0.433, -0.380, 5.134); force (-7.6, -51.0, 16.2); work (3.6)
H20: at (-2.654, -1.071, 2.078); relaxed (-2.636, -0.903, 2.073); force (13.0, 35.2, 3.7); work (3.1)
H21: at (-2.726, 0.573, 1.103); relaxed (-2.760, 0.596, 1.127); force (8.6, -23.4, 33.0); work (0.0)
H22: at (-1.412, -2.707, 1.184); relaxed (-1.361, -2.733, 1.238); force (22.5, 2.8, -4.7); work (0.4)
H23: at (0.170, -3.721, -0.612); relaxed (0.143, -3.682, -0.480); force (-22.0, 85.8, 22.0); work (3.4)
H24: at (1.170, -2.254, -2.243); relaxed (1.186, -2.212, -2.169); force (-49.9, 20.5, 41.0); work (1.5)
H25: at (0.291, 2.450, -1.854); relaxed (0.346, 2.525, -1.971); force (40.5, -18.0, -55.7); work (3.7)
H26: at (2.007, 2.985, -4.160); relaxed (1.870, 3.023, -4.185); force (2.6, 24.3, -8.7); work (0.4)
H27: at (2.713, 0.502, -4.998); relaxed (2.724, 0.554, -4.988); force (8.4, -2.3, -6.3); work (0.0)
H28: at (-0.788, 1.126, -0.511); relaxed (-0.794, 1.162, -0.421); force (-31.9, 155.2, 2.8); work (3.0)

Sum of the work: 114.9 kcal/mol. Energy above the relaxed shape: 119.8 kcal/mol

C#CC[C@](O)(CCO)OC

C1: at (1.581, 2.741, -1.112); relaxed (1.664, 2.772, -1.001); force (36.2, 56.6, 18.4); work (3.4)
C2: at (0.856, 1.858, -1.346); relaxed (0.999, 1.806, -1.281); force (18.7, -16.8, -7.8); work (1.5)
C3: at (0.266, 0.667, -1.579); relaxed (0.194, 0.635, -1.606); force (-50.6, -107.6, -58.5); work (4.3)
C4: at (-0.146, -0.131, -0.301); relaxed (-0.196, -0.203, -0.382); force (-84.2, -3.2, -116.4); work (6.9)
O5: at (-0.768, -1.292, -0.927); relaxed (-0.797, -1.349, -0.921); force (-22.6, -37.4, 78.2); work (1.6)
C6: at (-1.008, 0.551, 0.644); relaxed (-1.143, 0.563, 0.536); force (-159.4, -2.4, -106.8); work (16.5)
C7: at (-1.607, -0.223, 1.695); relaxed (-1.477, -0.177, 1.812); force (390.6, 45.6, -26.5); work (24.9)
O8: at (-1.988, -1.326, 1.558); relaxed (-2.168, -1.384, 1.463); force (-159.0, -369.5, -122.9); work (30.9)
O9: at (0.892, -0.425, 0.394); relaxed (0.915, -0.530, 0.421); force (99.6, -60.2, 15.7); work (4.5)
C10: at (1.803, -1.118, -0.447); relaxed (1.966, -1.199, -0.254); force (146.2, 219.5, 141.1); work (16.6)
H11: at (2.172, 3.472, -0.721); relaxed (2.252, 3.622, -0.760); force (25.2, 36.5, 10.1); work (3.5)
H12: at (-0.560, 0.905, -2.181); relaxed (-0.727, 0.938, -2.105); force (-51.3, 2.4, -5.6); work (4.1)
H13: at (0.661, -0.106, -2.431); relaxed (0.728, -0.009, -2.303); force (5.3, 41.2, 56.0); work (5.8)
H14: at (-1.151, -1.872, -0.109); relaxed (-1.320, -1.744, -0.212); force (27.3, 49.7, -66.3); work (4.3)
H15: at (-2.323, 0.923, 0.006); relaxed (-2.058, 0.777, -0.018); force (80.5, -20.3, 17.3); work (11.9)
H16: at (-0.663, 1.491, 0.754); relaxed (-0.674, 1.511, 0.800); force (23.7, 66.6, 38.4); work (1.4)
H17: at (-0.639, -0.371, 2.426); relaxed (-0.561, -0.411, 2.352); force (-10.9, 21.1, -13.7); work (-0.3)
H18: at (-2.020, 0.273, 2.239); relaxed (-2.117, 0.445, 2.441); force (-218.0, 245.3, 239.7); work (55.9)
H19: at (-2.196, -2.107, 2.106); relaxed (-2.223, -1.942, 2.238); force (14.5, 49.2, 4.8); work (4.2)
H20: at (2.629, -0.529, -1.012); relaxed (2.520, -0.514, -0.900); force (-47.6, -11.3, 21.3); work (3.7)
H21: at (1.885, -2.000, -0.598); relaxed (1.587, -2.036, -0.839); force (-52.1, -256.5, -89.1); work (23.1)
H22: at (2.536, -1.644, 0.485); relaxed (2.636, -1.571, 0.516); force (-12.0, 51.5, -27.4); work (0.9)

Sum of the work: 229.7 kcal/mol. Energy above the relaxed shape: 253.8 kcal/mol

O=C(O)[C@H]1CCC[C@H](OP(=O)(O)O)C1

O1: at (3.095, 1.595, 1.312); relaxed (3.205, 1.626, 1.346); force (30.4, 16.1, -20.3); work (1.6)
C2: at (2.410, 0.727, 1.743); relaxed (2.409, 0.819, 1.754); force (14.7, 41.7, 78.1); work (2.3)
O3: at (2.704, 0.210, 3.023); relaxed (2.549, 0.212, 2.953); force (-37.0, -18.5, -36.5); work (4.1)
C4: at (1.119, 0.379, 1.144); relaxed (1.157, 0.378, 1.047); force (80.2, -71.5, -107.4); work (6.8)
C5: at (-0.032, 0.927, 1.685); relaxed (-0.075, 0.960, 1.754); force (-56.6, 48.9, 178.6); work (8.2)
C6: at (-1.353, 0.688, 1.185); relaxed (-1.352, 0.536, 1.035); force (0.3, -164.3, -124.2); work (21.8)
C7: at (-1.373, 0.977, -0.381); relaxed (-1.315, 0.939, -0.434); force (-7.4, -87.8, -2.3); work (1.5)
C8: at (-0.136, 0.400, -1.044); relaxed (-0.081, 0.398, -1.134); force (62.1, 64.6, -62.1); work (4.4)
O9: at (-0.056, -1.046, -1.156); relaxed (-0.095, -1.060, -1.142); force (126.5, 108.6, 157.2); work (-2.1)
P10: at (-0.900, -1.798, -1.959); relaxed (-1.077, -1.837, -2.080); force (-278.3, -135.3, -299.9); work (45.4)
O11: at (-1.381, -1.139, -3.364); relaxed (-1.426, -1.190, -3.338); force (65.6, -48.8, 115.1); work (1.3)
O12: at (-0.363, -3.346, -2.177); relaxed (-0.390, -3.254, -2.215); force (21.9, 57.5, -8.7); work (2.5)
O13: at (-2.326, -2.118, -1.228); relaxed (-2.285, -2.156, -1.110); force (110.8, 41.2, 64.0); work (5.3)
C14: at (1.167, 0.872, -0.423); relaxed (1.194, 0.795, -0.418); force (-56.8, -226.3, 80.1); work (8.1)
H15: at (3.402, 0.709, 3.445); relaxed (3.357, 0.570, 3.342); force (8.4, 8.4, -10.0); work (-0.3)
H16: at (1.191, -0.737, 1.230); relaxed (1.106, -0.710, 1.120); force (-21.6, 11.3, -12.7); work (1.8)
H17: at (-0.069, 0.583, 2.843); relaxed (-0.091, 0.634, 2.793); force (2.0, 22.5, -50.0); work (1.8)
H18: at (-0.053, 1.990, 1.723); relaxed (0.002, 2.052, 1.752); force (28.4, 32.0, 6.3); work (1.9)
H19: at (-1.424, -0.543, 1.242); relaxed (-1.468, -0.547, 1.109); force (-7.5, 58.6, -7.1); work (0.5)
H20: at (-2.223, 0.956, 1.638); relaxed (-2.218, 0.984, 1.521); force (-41.3, 36.1, 39.0); work (-1.9)
H21: at (-1.311, 1.976, -0.566); relaxed (-1.280, 2.029, -0.519); force (2.5, 68.4, -10.5); work (1.6)
H22: at (-2.168, 0.565, -1.062); relaxed (-2.212, 0.608, -0.956); force (-2.8, 10.1, 33.6); work (2.1)
H23: at (0.085, 0.762, -2.151); relaxed (-0.058, 0.724, -2.173); force (-38.1, -16.9, 43.2); work (2.6)
H24: at (0.221, -3.268, -2.977); relaxed (0.154, -3.302, -3.006); force (-17.5, -8.9, 22.9); work (0.4)
H25: at (-3.116, -2.458, -1.524); relaxed (-3.065, -2.438, -1.597); force (-42.5, -24.5, -43.0); work (0.2)
H26: at (1.960, 0.407, -0.908); relaxed (2.052, 0.352, -0.922); force (33.2, -22.7, -19.6); work (2.3)
H27: at (1.337, 1.783, -0.443); relaxed (1.305, 1.878, -0.483); force (20.4, 199.5, -3.7); work (9.2)

Sum of the work: 133.4 kcal/mol. Energy above the relaxed shape: 132.0 kcal/mol